## Isomers (calculated, isolated molecules, 298.15 K, from a machine-learned potential, ±0.2 kcal/mol)

### C12H19BrF3NO

isomer: enthalpy above the lowest of these (kcal/mol)
C=C[C@@H]1C[C@H](F)[C@@H](Br)ON(C)[C@@H]1C(C)(C)C(F)F: 0.0
C=C[C@@H]1C[C@@H](F)[C@@H](Br)ON(C)[C@H]1C(C)(C)C(F)F: 0.6
C=C[C@@H]1C[C@H](F)[C@@H](Br)ON(C)[C@H]1C(C)(C)C(F)F: 1.5
C=C[C@@H]1C[C@@H](F)[C@H](Br)ON(C)[C@@H]1C(C)(C)C(F)F: 3.8

### C7H13NO2

CC[C@@H]1CO[C@@H](C(N)=O)C1: 0.0
CC[C@@H]1CO[C@H](C(N)=O)C1: 0.4

### C6H11NO

CCCC(=N)C(C)=O: 0.0
N=C(CO)C1CCC1: 18.9
C=C(C)C(=N)COC: 22.4

### C7H7F3

C=C/C=C/C=C/C(F)(F)F: 0.0
C=C/C=C\C=C\C(F)(F)F: 1.6
C=C/C=C/C=C\C(F)(F)F: 2.7
C=C/C=C\C=C/C(F)(F)F: 4.8

### C7H11NO2S

C=C[C@@H](S/C=C\CO)C(N)=O: 0.0
C=C[C@@H](S/C=C/CO)C(N)=O: 0.9

### C6H9NO3

C/C=N/C(=O)CCC(=O)O: 0.0
C/C=N\C(=O)CCC(=O)O: 0.7